**Isomers (computed, gas phase, 298.15 K)**

C10H17BrO (±0.9 kJ/mol)

isomer: enthalpy above the lowest of these (kJ/mol)
- C=C[C@@H](OC/C=C/Br)C(C)(C)C: 1
- C=C[C@@H](OC/C=C\Br)C(C)(C)C: 0

C6H9ClO4S (±2 kJ/mol)

- CS(=O)(=O)[C@@H](O)/C=C/C(=O)CCl: 104
- CS(=O)(=O)[C@@H]1COC(=O)[C@H]1CCl: 0

C13H20N2O (±3 kJ/mol)

- CC(C)CC(=O)Nc1cccc(N(C)C)c1: 68
- CC(C)(C)CNC(=O)Cc1ccc(N)cc1: 0
- CC(C)CNC(=O)NCCc1ccccc1: 6
- CC(C)c1cc(C(=O)CC(C)(C)C)cnn1: 167
- Cc1ccc([C@@H](N)C(=O)NCC(C)C)cc1: 20

C11H16F4N2O3 (±1.3 kJ/mol)

- CC(C)(C)CC[C@@H](Oc1nnco1)[C@@H](F)OC(F)(F)F: 0
- CC(C)(C)CC[C@@H](Oc1nnco1)[C@H](F)OC(F)(F)F: 2